## Calculated conformers (gas phase, atoms numbered as in the SMILES, hydrogens last, from a machine-learned potential, ±0.4 kJ/mol)

### C=C[C@@H](S/C=C\C(C)(C)C)C1CCC1

| conformer | shape | ΔE (kJ/mol) |
| --- | --- | --- |
| 1 | C1-C2-C3-S4 119°; C2-C3-S4-C5 -65°; C3-S4-C5-C6 -176°; C5-C6-C7-C8 1°; C2-C3-C11-C12 67° | 0.00 |
| 2 | C1-C2-C3-S4 119°; C2-C3-S4-C5 -65°; C3-S4-C5-C6 180°; C5-C6-C7-C8 179°; C2-C3-C11-C12 -55° | 2.41 |
| 3 | C1-C2-C3-S4 118°; C2-C3-S4-C5 -66°; C3-S4-C5-C6 -177°; C5-C6-C7-C8 119°; C2-C3-C11-C12 166° | 3.95 |
| 4 | C1-C2-C3-S4 120°; C2-C3-S4-C5 70°; C3-S4-C5-C6 159°; C5-C6-C7-C8 57°; C2-C3-C11-C12 173° | 4.00 |
| 5 | C1-C2-C3-S4 119°; C2-C3-S4-C5 -65°; C3-S4-C5-C6 -179°; C5-C6-C7-C8 -131°; C2-C3-C11-C12 52° | 4.67 |

### CP(C)N[C@@H]1CNC[C@@H]1S(N)(=O)=O

| conformer | shape | ΔE (kJ/mol) |
| --- | --- | --- |
| 1 | C1-P2-N4-C5 -167°; P2-N4-C5-C6 -84°; C8-C9-S10-N11 176°; C9-S10-N11-H28 -76°; hydrogen bond N4-H···O13 2.26 Å | 0.00 |
| 2 | C1-P2-N4-C5 -164°; P2-N4-C5-C6 -85°; C8-C9-S10-N11 172°; C9-S10-N11-H28 -154°; hydrogen bond N4-H···O12 2.23 Å | 3.05 |
| 3 | C1-P2-N4-C5 -87°; P2-N4-C5-C6 -64°; C8-C9-S10-N11 -65°; C9-S10-N11-H28 -82°; hydrogen bond N4-H···O13 2.18 Å | 6.90 |
| 4 | C1-P2-N4-C5 -124°; P2-N4-C5-C6 -132°; C8-C9-S10-N11 50°; C9-S10-N11-H28 120° | 7.90 |
| 5 | C1-P2-N4-C5 -98°; P2-N4-C5-C6 -65°; C8-C9-S10-N11 60°; C9-S10-N11-H28 115°; hydrogen bond N4-H···O13 2.20 Å | 18.10 |

### CP(C)N[C@@H]1CNC[C@H]1S(N)(=O)=O

| conformer | shape | ΔE (kJ/mol) |
| --- | --- | --- |
| 1 | C1-P2-N4-C5 74°; P2-N4-C5-C6 169°; C8-C9-S10-N11 -61°; C9-S10-N11-H28 -112° | 0.00 |
| 2 | C1-P2-N4-C5 -71°; P2-N4-C5-C6 -161°; C8-C9-S10-N11 -58°; C9-S10-N11-H28 -115° | 2.03 |
| 3 | C1-P2-N4-C5 168°; P2-N4-C5-C6 -155°; C8-C9-S10-N11 68°; C9-S10-N11-H28 -118° | 2.79 |
| 4 | C1-P2-N4-C5 90°; P2-N4-C5-C6 179°; C8-C9-S10-N11 -176°; C9-S10-N11-H28 58° | 3.63 |
| 5 | C1-P2-N4-C5 -87°; P2-N4-C5-C6 -57°; C8-C9-S10-N11 54°; C9-S10-N11-H28 65° | 3.68 |

### C/C(=C/OC(F)(F)F)c1ccc(C)cc1

| conformer | shape | ΔE (kJ/mol) |
| --- | --- | --- |
| 1 | C2-C3-O4-C5 162°; C3-O4-C5-F6 60°; C1-C2-C9-C10 -148° | 0.00 |
| 2 | C2-C3-O4-C5 165°; C3-O4-C5-F6 -60°; C1-C2-C9-C10 33° | 0.03 |
| 3 | C2-C3-O4-C5 -159°; C3-O4-C5-F6 62°; C1-C2-C9-C10 38° | 0.34 |
| 4 | C2-C3-O4-C5 2°; C3-O4-C5-F6 178°; C1-C2-C9-C10 86° | 27.51 |

### CC(C)COC(=O)CP(C)C

| conformer | shape | ΔE (kJ/mol) |
| --- | --- | --- |
| 1 | C1-C2-C4-O5 175°; C2-C4-O5-C6 179°; C4-O5-C6-O7 -2°; O5-C6-C8-P9 -98°; C6-C8-P9-C10 41° | 0.00 |
| 2 | C1-C2-C4-O5 62°; C2-C4-O5-C6 178°; C4-O5-C6-O7 1°; O5-C6-C8-P9 96°; C6-C8-P9-C10 59° | 0.03 |
| 3 | C1-C2-C4-O5 -61°; C2-C4-O5-C6 177°; C4-O5-C6-O7 2°; O5-C6-C8-P9 97°; C6-C8-P9-C10 59° | 0.20 |
| 4 | C1-C2-C4-O5 -176°; C2-C4-O5-C6 -107°; C4-O5-C6-O7 0°; O5-C6-C8-P9 96°; C6-C8-P9-C10 -45° | 2.40 |
| 5 | C1-C2-C4-O5 58°; C2-C4-O5-C6 81°; C4-O5-C6-O7 4°; O5-C6-C8-P9 88°; C6-C8-P9-C10 174° | 2.64 |

### O=[N+]([O-])C/N=C\CC1CC1

| conformer | shape | ΔE (kJ/mol) |
| --- | --- | --- |
| 1 | O1-N2-C4-N5 -33°; N2-C4-N5-C6 82°; N5-C6-C7-C8 -123°; C6-C7-C8-C9 -150° | 0.00 |
| 2 | O1-N2-C4-N5 -27°; N2-C4-N5-C6 78°; N5-C6-C7-C8 135°; C6-C7-C8-C9 82° | 0.43 |
| 3 | O1-N2-C4-N5 160°; N2-C4-N5-C6 76°; N5-C6-C7-C8 131°; C6-C7-C8-C9 -154° | 1.78 |
| 4 | O1-N2-C4-N5 64°; N2-C4-N5-C6 -156°; N5-C6-C7-C8 129°; C6-C7-C8-C9 152° | 3.71 |